**Tautomeric equilibria, calculated (gas phase, 298.15 K, machine-learned potential, ±0.02 eV)**

| tautomer A | tautomer B | ΔH (A to B) (eV) | ΔG (A to B) (eV) | B at equilibrium (%) |
| --- | --- | --- | --- | --- |
| COC(O)=C1C=C(O)OC1 | COC(=O)C1COC(=O)C1 | -2.034 | -1.990 | >99 |
| COC(=O)C1C=C(O)OC1 | COC(=O)C1COC(=O)C1 | -0.995 | -0.977 | >99 |
| C=CC(OC=N)=[N+]([O-])O | C=CC(OC=N)[N+](=O)[O-] | -0.496 | -0.483 | >99 |
| CC1CC(C(C)C)=C(O)O1 | CC1CC(C(C)C)C(=O)O1 | -1.061 | -1.026 | >99 |
| CS(=O)(=O)c1cc(C2CC2)n[nH]1 | CS(=O)(=O)c1cc(C2CC2)[nH]n1 | 0.034 | 0.032 | 23 |
| O=c1cccc(F)[nH]1 | Oc1cccc(F)n1 | -0.255 | -0.245 | >99 |
| NCCS(=O)(=O)NC=C(O)O | NCCS(=O)(=O)NCC(=O)O | -1.009 | -0.966 | >99 |